**Electron affinities of radicals (computed, gas phase, 298.15 K, ±0.5 kcal/mol)**

radical: anion; electron affinity (kcal/mol)
- CC(=O)C1CCC(C[NH])CC1: CC(=O)C1CCC(C[NH-])CC1; 20.9
- CC(=O)NC1CCC([NH])CC1: CC(=O)NC1CCC([NH-])CC1; 25.6
- [CH2]C(=O)NC1CCC(C(C)(C)C)CC1: [CH2-]C(=O)NC1CCC(C(C)(C)C)CC1; 35.2
- CC(=O)[C]1CCC(CN)CC1: CC(=O)[C-]1CCC(CN)CC1; 35.3
- CC(=O)NC1CC[C](C(N)=O)CC1: CC(=O)NC1CC[C-](C(N)=O)CC1; 35.7
- [CH2]C(=O)NC1CCC(N)CC1: [CH2-]C(=O)NC1CCC(N)CC1; 36.9
- CC(=O)C1CC[C](S(C)=O)CC1: CC(=O)C1CC[C-](S(C)=O)CC1; 37.2
- CC(=O)[C]1CCC(c2ccccc2)CC1: CC(=O)[C-]1CCC(c2ccccc2)CC1; 37.3
- [CH2]C(=O)NC1CCC(CO)CC1: [CH2-]C(=O)NC1CCC(CO)CC1; 37.7
- [CH2]C(=O)NC1CCC(C(=O)O)CC1: [CH2-]C(=O)NC1CCC(C(=O)O)CC1; 38.3
- CC(=O)[C]1CCC(S(C)=O)CC1: CC(=O)[C-]1CCC(S(C)=O)CC1; 38.8
- [CH2]C(=O)NC1CCC(S)CC1: [CH2-]C(=O)NC1CCC(S)CC1; 38.9
- CC(=O)[C]1CCC(F)CC1: CC(=O)[C-]1CCC(F)CC1; 39.7
- [CH2]C(=O)NC1CCC(C(N)=O)CC1: [CH2-]C(=O)NC1CCC(C(N)=O)CC1; 39.9
- CC(=O)[CH]C1CCCCC1: CC(=O)[CH-]C1CCCCC1; 40.3
- CC(=O)NC1CC[C](C(=O)O)CC1: CC(=O)NC1CC[C-](C(=O)O)CC1; 41.4
- [CH2]S(=O)C1CCC(C(C)=O)CC1: [CH2-]S(=O)C1CCC(C(C)=O)CC1; 42.8
- [CH2]C(=O)CC1CCCCC1: [CH2-]C(=O)CC1CCCCC1; 43.9
- [CH2]C(=O)C1CCC(CN)CC1: [CH2-]C(=O)C1CCC(CN)CC1; 45.5
- [CH2]C(=O)C1CCC(c2ccccc2)CC1: [CH2-]C(=O)C1CCC(c2ccccc2)CC1; 45.9
- [CH2]C(=O)C1CCC(F)CC1: [CH2-]C(=O)C1CCC(F)CC1; 48.6
- [CH2]C(=O)C1CCC(S(C)=O)CC1: [CH2-]C(=O)C1CCC(S(C)=O)CC1; 49.7
- CC(=O)NC1CCC([S])CC1: CC(=O)NC1CCC([S-])CC1; 56.9
- CC(=O)NC1CCC(C[O])CC1: CC(=O)NC1CCC(C[O-])CC1; 59.7
- CC(=O)[N]C1CCC(C(C)(C)C)CC1: CC(=O)[N-]C1CCC(C(C)(C)C)CC1; 62.9
- CC(=O)[N]C1CCC(N)CC1: CC(=O)[N-]C1CCC(N)CC1; 63.3
- CC(=O)[N]C1CCC(CO)CC1: CC(=O)[N-]C1CCC(CO)CC1; 65.3
- CC(=O)[N]C1CCC(C(=O)O)CC1: CC(=O)[N-]C1CCC(C(=O)O)CC1; 65.8
- CC(=O)[N]C1CCC(S)CC1: CC(=O)[N-]C1CCC(S)CC1; 66.6
- CC(=O)[N]C1CCC(C(N)=O)CC1: CC(=O)[N-]C1CCC(C(N)=O)CC1; 67.8
- CC(=O)NC1CCC(C([NH])=O)CC1: CC(=O)NC1CCC(C([NH-])=O)CC1; 71.7
- CC(=O)NC1CCC(C([O])=O)CC1: CC(=O)NC1CCC(C(=O)[O-])CC1; 84.2